Vibrations (computed, isolated molecules, harmonic)

O=[N+]([O-])c1ccccc1/N=N/c1ncsn1, C8H5N5O2S

Vibrational wavenumbers, cm⁻¹: 18, 43, 55, 73, 112, 136, 205, 207, 280, 310, 367, 394, 410, 490, 518, 556, 581, 591, 659, 679, 705, 744, 764, 785, 794, 844, 860, 868, 875, 891, 924, 977, 989, 1008, 1056, 1110, 1167, 1178, 1227, 1258, 1294, 1332, 1344, 1393, 1410, 1481, 1504, 1513, 1546, 1589, 1631, 1652, 3197, 3210, 3219, 3226, 3232
Zero-point energy: 355.8 kJ/mol
Entropy at 298.15 K (vibrations below 60 cm^-1 counted as 60): 482.4 J/(mol K)
Rotational constants (GHz): 1.078, 0.248, 0.208

NC(=O)[C@@H]1CC[C@@H]2C[C@@H](/N=C/[C@@H]3CCN[C@H]4CC[C@H]4C3)C[C@H]2C1, C19H31N3O

Vibrational wavenumbers, cm⁻¹: 11, 15, 24, 35, 44, 71, 88, 105, 130, 175, 212, 215, 228, 255, 262, 285, 290, 297, 325, 326, 350, 363, 402, 416, 421, 440, 459, 494, 506, 523, 550, 558, 572, 588, 650, 658, 666, 704, 717, 742, 775, 795, 825, 833, 835, 864, 871, 881, 882, 885, 930, 934, 948, 952, 958, 962, 970, 980, 984, 1019, 1032, 1038, 1056, 1065, 1072, 1089, 1094, 1098, 1106, 1113, 1117, 1129, 1148, 1158, 1167, 1177, 1184, 1189, 1192, 1227, 1231, 1231, 1247, 1259, 1260, 1263, 1273, 1278, 1291, 1296, 1300, 1306, 1314, 1317, 1324, 1329, 1332, 1347, 1348, 1352, 1369, 1374, 1377, 1388, 1392, 1396, 1398, 1405, 1409, 1413, 1422, 1479, 1481, 1486, 1490, 1491, 1493, 1496, 1498, 1503, 1504, 1514, 1626, 1717, 1761, 2975, 2978, 2983, 2992, 2996, 3015, 3020, 3026, 3030, 3032, 3034, 3038, 3040, 3040, 3045, 3057, 3061, 3064, 3070, 3070, 3085, 3088, 3094, 3097, 3102, 3104, 3112, 3128, 3534, 3603, 3738
Zero-point energy: 1278.4 kJ/mol
Entropy at 298.15 K (vibrations below 60 cm^-1 counted as 60): 632.0 J/(mol K)
Rotational constants (GHz): 0.646, 0.090, 0.087